Calculated reaction enthalpies from bond strengths (isolated molecules, 298.15 K, bond dissociation enthalpies in kcal/mol, from a machine-learned potential, ±0.5 kcal/mol)

C#CCCCc1ccccc1 + [H][H] → C#CC + CCc1ccccc1: ΔH -9.2 kcal/mol
  broken: C-C in C#CCCCc1ccccc1 80.0, H-H in [H][H] 104.1
  formed: C-H in C#CC 91.5, C-H in CCc1ccccc1 101.8